**Conformers (calculated, gas phase, atoms numbered as in the SMILES, hydrogens last, from a machine-learned potential, ±0.4 kJ/mol)**

**C#C[C@@H]1C[C@@H]2C[C@@H](C(N)=O)C[C@@]21[C@H](O)c1cc(F)ccn1**

conformer,shape,ΔE (kJ/mol)
1,C6-C7-C8-N9 -118°; C7-C8-N9-H30 -8°; C11-C12-C13-O14 -178°; C12-C13-O14-H35 -96°; C12-C13-C15-C16 -90°; hydrogen bond O14-H···N21 2.04 Å,0.0
2,C6-C7-C8-N9 -123°; C7-C8-N9-H30 -7°; C11-C12-C13-O14 70°; C12-C13-O14-H35 -114°; C12-C13-C15-C16 -66°; hydrogen bond O14-H···N21 1.95 Å,0.5
3,C6-C7-C8-N9 -99°; C7-C8-N9-H30 176°; C11-C12-C13-O14 64°; C12-C13-O14-H35 -48°; C12-C13-C15-C16 107°; hydrogen bond O14-H···O10 1.85 Å,2.4
4,C6-C7-C8-N9 65°; C7-C8-N9-H30 -4°; C11-C12-C13-O14 59°; C12-C13-O14-H35 -126°; C12-C13-C15-C16 -65°; hydrogen bond N9-H···O14 2.22 Å; hydrogen bond O14-H···N21 1.89 Å,3.8
5,C6-C7-C8-N9 68°; C7-C8-N9-H30 -10°; C11-C12-C13-O14 68°; C12-C13-O14-H35 -124°; C12-C13-C15-C16 -62°; hydrogen bond O14-H···N21 1.92 Å,4.7

**C#C[C@@H]1C[C@H]2C[C@H](C(N)=O)C[C@@]21[C@@H](O)c1cc(F)ccn1**

conformer,shape,ΔE (kJ/mol)
1,C6-C7-C8-N9 100°; C7-C8-N9-H30 -1°; C11-C12-C13-O14 152°; C12-C13-O14-H35 159°; C12-C13-C15-C16 16°; hydrogen bond O14-H···N21 2.06 Å,0.0
2,C6-C7-C8-N9 154°; C7-C8-N9-H30 172°; C11-C12-C13-O14 153°; C12-C13-O14-H35 161°; C12-C13-C15-C16 14°; hydrogen bond O14-H···N21 2.09 Å,1.1
3,C6-C7-C8-N9 99°; C7-C8-N9-H30 -171°; C11-C12-C13-O14 154°; C12-C13-O14-H35 98°; C12-C13-C15-C16 86°; hydrogen bond O14-H···N21 2.03 Å,3.5
4,C6-C7-C8-N9 99°; C7-C8-N9-H30 -171°; C11-C12-C13-O14 146°; C12-C13-O14-H35 107°; C12-C13-C15-C16 74°; hydrogen bond O14-H···N21 1.94 Å,3.7
5,C6-C7-C8-N9 -35°; C7-C8-N9-H30 -171°; C11-C12-C13-O14 155°; C12-C13-O14-H35 100°; C12-C13-C15-C16 86°; hydrogen bond O14-H···N21 2.01 Å,8.0

**C[Si](C)(C)[C@@]12CCCCC[C@H]1[C@@H](NN)c1cc(O)oc12**

conformer,shape,ΔE (kJ/mol)
1,C1-Si2-C5-C6 -80°; C11-C12-N13-N14 -95°; C12-N13-N14-H43 -31°; C16-C17-O18-H46 173°,0.0
2,C1-Si2-C5-C6 157°; C11-C12-N13-N14 -95°; C12-N13-N14-H43 85°; C16-C17-O18-H46 0°,3.3
3,C1-Si2-C5-C6 40°; C11-C12-N13-N14 -93°; C12-N13-N14-H43 155°; C16-C17-O18-H46 175°,3.7
4,C1-Si2-C5-C6 39°; C11-C12-N13-N14 -93°; C12-N13-N14-H43 -88°; C16-C17-O18-H46 -2°,7.6
5,C1-Si2-C5-C6 -178°; C11-C12-N13-N14 -179°; C12-N13-N14-H43 32°; C16-C17-O18-H46 178°,13.6

**C[Si](C)(C)[C@@]12CCCCC[C@H]1[C@H](NN)c1cc(O)oc12**

conformer,shape,ΔE (kJ/mol)
1,C1-Si2-C5-C6 167°; C11-C12-N13-N14 180°; C12-N13-N14-H43 33°; C16-C17-O18-H46 173°,0.0
2,C1-Si2-C5-C6 -71°; C11-C12-N13-N14 180°; C12-N13-N14-H43 32°; C16-C17-O18-H46 -2°,3.1
3,C1-Si2-C5-C6 -175°; C11-C12-N13-N14 -61°; C12-N13-N14-H43 32°; C16-C17-O18-H46 173°,7.8
4,C1-Si2-C5-C6 -50°; C11-C12-N13-N14 178°; C12-N13-N14-H43 30°; C16-C17-O18-H46 -3°,7.9
5,C1-Si2-C5-C6 -49°; C11-C12-N13-N14 64°; C12-N13-N14-H43 154°; C16-C17-O18-H46 173°,11.7

**O=C(CC1CC1)C(=O)C[C@@H]1CO1**

conformer,shape,ΔE (kJ/mol)
1,O1-C2-C3-C4 -105°; C2-C3-C4-C5 -160°; O1-C2-C7-O8 -158°; C2-C7-C9-C10 86°; C7-C9-C10-C11 41°,0.0
2,O1-C2-C3-C4 6°; C2-C3-C4-C5 158°; O1-C2-C7-O8 -154°; C2-C7-C9-C10 85°; C7-C9-C10-C11 44°,1.1
3,O1-C2-C3-C4 99°; C2-C3-C4-C5 153°; O1-C2-C7-O8 157°; C2-C7-C9-C10 -164°; C7-C9-C10-C11 146°,2.4
4,O1-C2-C3-C4 94°; C2-C3-C4-C5 85°; O1-C2-C7-O8 168°; C2-C7-C9-C10 180°; C7-C9-C10-C11 -95°,2.8
5,O1-C2-C3-C4 7°; C2-C3-C4-C5 85°; O1-C2-C7-O8 174°; C2-C7-C9-C10 -167°; C7-C9-C10-C11 150°,3.7

**CC(=O)O[C@@H]([SiH3])CC1CC1**

conformer,shape,ΔE (kJ/mol)
1,C1-C2-O4-C5 179°; C2-O4-C5-Si6 152°; O4-C5-C7-C8 172°; C5-C7-C8-C9 -147°,0.0
2,C1-C2-O4-C5 179°; C2-O4-C5-Si6 150°; O4-C5-C7-C8 179°; C5-C7-C8-C9 89°,0.0
3,C1-C2-O4-C5 179°; C2-O4-C5-Si6 87°; O4-C5-C7-C8 64°; C5-C7-C8-C9 81°,0.4
4,C1-C2-O4-C5 179°; C2-O4-C5-Si6 94°; O4-C5-C7-C8 66°; C5-C7-C8-C9 -87°,1.8
5,C1-C2-O4-C5 178°; C2-O4-C5-Si6 157°; O4-C5-C7-C8 -54°; C5-C7-C8-C9 89°,2.7